# Enthalpies of homolysis of C1=CC2C(=C1)C=CC2c1cccs1, calculated (isolated molecules, 298.15 K, ±2 kJ/mol)

| bond | radicals formed | enthalpy of homolysis (kJ/mol) |
| --- | --- | --- |
| C-H | C1=CC2[C](c3cccs3)C=CC2=C1 + [H] (hydrogen atom) | 305 |
| C-H | C1=C[C]2C(=C1)C=CC2c1cccs1 + [H] (hydrogen atom) | 310 |
| C-C | [CH]1C=CC2=CC=CC12 + [c]1cccs1 | 372 |
| C-H | [C]1=CC2=CC=CC2C1c1cccs1 + [H] (hydrogen atom) | 479 |
| C-H | [C]1=CC(c2cccs2)C2C=CC=C12 + [H] (hydrogen atom) | 479 |
| C-H | [C]1=CC2C(=C1)C=CC2c1cccs1 + [H] (hydrogen atom) | 479 |
| C-H | [c]1csc(C2C=CC3=CC=CC32)c1 + [H] (hydrogen atom) | 482 |
| C-H | [c]1ccsc1C1C=CC2=CC=CC21 + [H] (hydrogen atom) | 483 |
| C-H | [C]1=C2C=CC(c3cccs3)C2C=C1 + [H] (hydrogen atom) | 483 |
| C-H | [C]1=CC=C2C=CC(c3cccs3)C12 + [H] (hydrogen atom) | 484 |
| C-H | [c]1ccc(C2C=CC3=CC=CC32)s1 + [H] (hydrogen atom) | 491 |